Distorted molecules: computed positions (Å) and forces (eV/Å, ±0.009); atoms in the order of the SMILES, hydrogens last

CC(=O)/C=C/N(C)Cc1cccs1

Energy above the relaxed shape: 2.572 eV

C1: at (3.786, -0.960, -2.263); force (2.527, -0.352, 4.968)
C2: at (2.956, -1.128, -0.941); force (2.620, -2.018, -0.519)
O3: at (3.155, -2.107, -0.207); force (-0.420, 1.077, -0.924)
C4: at (2.085, -0.052, -0.633); force (1.962, 0.223, -3.083)
C5: at (1.315, -0.151, 0.361); force (-4.642, -0.478, 7.119)
N6: at (0.351, 0.780, 0.893); force (3.680, -6.820, 2.128)
C7: at (0.095, 1.874, 0.172); force (1.168, 2.019, -4.339)
C8: at (-0.600, 0.139, 1.838); force (-3.928, 8.241, -2.874)
C9: at (-1.896, -0.156, 1.089); force (-2.036, 2.829, 2.307)
C10: at (-3.168, 0.480, 1.238); force (1.336, -2.128, 0.016)
C11: at (-4.196, -0.147, 0.463); force (1.580, 2.814, 1.768)
C12: at (-3.673, -1.016, -0.365); force (-0.801, -2.712, -2.709)
S13: at (-2.042, -1.221, -0.111); force (1.600, -3.144, -2.553)
H14: at (3.195, -0.862, -3.045); force (-2.743, 0.519, -3.735)
H15: at (4.443, -1.815, -2.346); force (-0.039, -0.198, -0.136)
H16: at (4.434, -0.070, -2.150); force (-0.455, -0.279, -0.094)
H17: at (2.072, 0.739, -1.295); force (-0.102, 1.596, -1.266)
H18: at (1.438, -1.068, 1.041); force (-0.297, 1.314, -1.212)
H19: at (1.050, 2.415, -0.095); force (-0.648, -0.661, 0.240)
H20: at (-0.376, 1.642, -0.823); force (-0.109, 0.442, 0.721)
H21: at (-0.411, 2.568, 0.718); force (-1.966, 1.836, 1.258)
H22: at (-0.914, 1.057, 2.561); force (0.674, -2.252, -1.198)
H23: at (-0.301, -0.613, 2.384); force (2.342, -3.838, 2.400)
H24: at (-3.364, 1.171, 1.990); force (-0.183, 1.226, 1.094)
H25: at (-5.144, 0.255, 0.397); force (-1.916, 0.398, 0.070)
H26: at (-4.238, -1.579, -1.133); force (0.797, 0.346, 0.553)

Bond to hydrogen, length, relaxed length, force on H away from its neighbour:
C1–H14 0.985 1.090 4.662
C1–H15 1.081 1.086 0.143
C1–H16 1.107 1.090 -0.500
C4–H17 1.032 1.080 2.038
C5–H18 1.148 1.084 -1.799
C7–H19 1.130 1.088 -0.921
C7–H20 1.125 1.094 -0.683
C7–H21 1.018 1.088 2.904
C8–H22 1.210 1.092 -2.599
C8–H23 0.976 1.090 5.016
C10–H24 1.040 1.080 1.640
C11–H25 1.032 1.079 1.911
C12–H26 1.107 1.077 -0.966

CN(C)[C@H](O)[C@@H](O)CC(C)(C)C

Energy above the relaxed shape: 0.249 eV

C1: at (-3.826, 1.239, 0.041); force (0.075, -0.163, -0.351)
N2: at (-2.488, 1.048, -0.512); force (0.721, -0.165, -0.487)
C3: at (-2.526, 0.354, -1.833); force (-5.459, 0.099, 2.694)
C4: at (-1.631, 0.313, 0.422); force (-0.071, 0.037, -0.012)
O5: at (-1.692, 0.900, 1.694); force (0.026, 0.002, 0.042)
C6: at (-0.190, 0.337, -0.091); force (0.020, 0.008, 0.022)
O7: at (0.181, 1.705, -0.231); force (-0.011, 0.029, -0.019)
C8: at (0.760, -0.351, 0.873); force (-0.029, -0.020, -0.017)
C9: at (2.139, -0.751, 0.328); force (0.016, 0.007, 0.007)
C10: at (2.916, 0.460, -0.184); force (0.004, -0.013, 0.014)
C11: at (2.916, -1.385, 1.482); force (-0.014, -0.011, 0.023)
C12: at (2.005, -1.782, -0.791); force (0.010, 0.010, -0.013)
H13: at (-4.345, 0.281, 0.187); force (-0.026, -0.027, 0.002)
H14: at (-4.407, 1.845, -0.651); force (-0.023, 0.002, -0.016)
H15: at (-3.766, 1.747, 0.996); force (0.050, -0.014, -0.027)
H16: at (-2.960, -0.677, -1.671); force (0.656, 0.593, -0.344)
H17: at (-3.314, 0.891, -2.414); force (0.851, -0.357, 0.128)
H18: at (-1.651, 0.334, -2.317); force (3.181, -0.009, -1.653)
H19: at (-1.982, -0.723, 0.543); force (0.009, 0.006, 0.006)
H20: at (-1.130, 1.682, 1.653); force (-0.018, -0.007, -0.006)
H21: at (-0.147, -0.165, -1.061); force (0.010, -0.011, 0.004)
H22: at (-0.582, 2.132, -0.645); force (0.016, -0.016, 0.031)
H23: at (0.264, -1.256, 1.240); force (0.009, 0.008, -0.005)
H24: at (0.892, 0.301, 1.739); force (0.002, 0.010, 0.008)
H25: at (3.009, 1.219, 0.594); force (0.000, -0.003, -0.005)
H26: at (3.919, 0.157, -0.489); force (0.001, -0.005, 0.001)
H27: at (2.421, 0.923, -1.034); force (-0.010, 0.012, -0.016)
H28: at (2.395, -2.260, 1.874); force (0.006, 0.015, -0.015)
H29: at (3.044, -0.673, 2.299); force (0.001, 0.001, 0.000)
H30: at (3.906, -1.701, 1.151); force (0.009, -0.003, -0.003)
H31: at (1.507, -1.370, -1.669); force (0.000, 0.000, 0.004)
H32: at (2.992, -2.123, -1.107); force (0.000, -0.001, -0.003)
H33: at (1.441, -2.654, -0.456); force (-0.013, -0.012, 0.006)

Bond to hydrogen, length, relaxed length, force on H away from its neighbour:
C1–H13 1.099 1.099 0.036
C1–H14 1.088 1.088 0.024
C1–H15 1.083 1.083 -0.028
C3–H16 1.130 1.100 -0.842
C3–H17 1.117 1.087 -0.839
C3–H18 1.000 1.087 3.583
C4–H19 1.101 1.101 -0.008
O5–H20 0.964 0.964 -0.016
C6–H21 1.093 1.093 0.002
O7–H22 0.967 0.967 -0.033
C8–H23 1.095 1.095 -0.012
C8–H24 1.092 1.092 0.013
C10–H25 1.091 1.091 -0.006
C10–H26 1.091 1.091 0.002
C10–H27 1.087 1.087 0.022
C11–H28 1.091 1.091 -0.020
C11–H29 1.091 1.091 0.001
C11–H30 1.091 1.091 0.010
C12–H31 1.090 1.090 -0.003
C12–H32 1.091 1.091 0.001
C12–H33 1.091 1.091 0.018

CC(=O)NBCc1ccco1

Energy above the relaxed shape: 0.862 eV

C1: at (2.252, 1.074, 2.577); force (-0.008, 0.009, 0.027)
C2: at (2.147, 0.766, 1.110); force (-0.009, -0.196, -0.089)
O3: at (3.080, 0.882, 0.348); force (0.009, 0.049, 0.009)
N4: at (0.909, 0.326, 0.631); force (0.493, -0.084, 0.181)
B5: at (-0.296, 0.121, 1.324); force (0.729, 0.970, -0.029)
C6: at (-1.520, -0.219, 0.480); force (-1.465, -5.651, 3.318)
C7: at (-1.428, -0.557, -0.903); force (0.278, 1.094, -1.543)
C8: at (-1.225, -1.612, -1.734); force (-0.036, -0.108, 0.253)
C9: at (-1.095, -1.073, -3.057); force (-0.032, 0.042, 0.058)
C10: at (-1.225, 0.267, -2.929); force (-0.025, 0.129, 0.013)
O11: at (-1.422, 0.604, -1.622); force (0.100, 0.079, -1.100)
H12: at (3.274, 1.369, 2.785); force (-0.002, 0.008, 0.000)
H13: at (1.987, 0.204, 3.174); force (0.002, 0.005, -0.006)
H14: at (1.570, 1.878, 2.849); force (0.006, -0.002, 0.001)
H15: at (0.952, 0.149, -0.365); force (-0.011, 0.075, 0.003)
H16: at (-0.337, 0.334, 2.493); force (-0.113, -0.144, -0.037)
H17: at (-1.833, -1.384, 0.995); force (0.977, 2.792, -0.980)
H18: at (-2.420, 0.239, 0.797); force (-0.895, 0.987, -0.065)
H19: at (-1.181, -2.646, -1.442); force (0.013, -0.027, 0.010)
H20: at (-0.930, -1.611, -3.973); force (-0.009, -0.021, 0.015)
H21: at (-1.207, 1.083, -3.626); force (-0.001, -0.005, -0.037)

Bond to hydrogen, length, relaxed length, force on H away from its neighbour:
C1–H12 1.084 1.084 0.000
C1–H13 1.088 1.088 -0.008
C1–H14 1.089 1.089 -0.005
N4–H15 1.013 1.013 -0.017
B5–H16 1.189 1.189 -0.058
C6–H17 1.312 1.093 -3.098
C6–H18 1.058 1.094 1.169
C8–H19 1.075 1.075 0.029
C9–H20 1.075 1.075 -0.004
C10–H21 1.073 1.073 0.020

N[C@H](S)CCCO

Energy above the relaxed shape: 3.595 eV

N1: at (-1.333, 0.450, -1.296); force (19.970, -0.328, 3.834)
C2: at (-0.974, 0.818, 0.188); force (1.880, -1.225, -0.784)
S3: at (-1.579, 2.505, 0.632); force (-0.061, -0.469, -0.138)
C4: at (0.575, 0.679, 0.383); force (1.584, 2.733, -0.083)
C5: at (1.159, -0.670, 0.790); force (-3.772, -0.919, -1.961)
C6: at (0.697, -1.711, -0.241); force (0.008, -5.895, 0.198)
O7: at (0.803, -1.525, -1.665); force (1.938, -0.281, 1.820)
H8: at (-0.973, 1.187, -1.789); force (0.595, 2.060, -1.874)
H9: at (-2.123, 0.423, -1.244); force (-20.566, -0.648, 0.163)
H10: at (-1.373, 0.021, 0.812); force (-0.749, 0.293, 0.017)
H11: at (-1.227, 2.531, 1.939); force (0.014, -0.232, -0.420)
H12: at (1.065, 1.202, -0.540); force (-0.611, -1.416, 1.326)
H13: at (1.034, 1.286, 1.218); force (-1.353, 0.274, -0.688)
H14: at (2.175, -0.667, 0.757); force (2.921, 0.428, 0.177)
H15: at (0.805, -0.961, 1.808); force (0.201, 0.113, -0.843)
H16: at (-0.395, -2.038, -0.108); force (1.370, 0.650, 0.414)
H17: at (1.328, -2.851, -0.072); force (-1.692, 3.371, -0.200)
H18: at (0.107, -0.924, -1.785); force (-1.675, 1.490, -0.956)

Bond to hydrogen, length, relaxed length, force on H away from its neighbour:
N1–H8 0.957 1.014 2.776
N1–H9 0.792 1.012 20.542
C2–H10 1.088 1.087 0.070
S3–H11 1.354 1.338 -0.406
C4–H12 1.169 1.092 -1.937
C4–H13 1.130 1.090 -0.911
C5–H14 1.017 1.091 2.915
C5–H15 1.116 1.094 -0.862
C6–H16 1.148 1.094 -1.441
C6–H17 1.314 1.090 -3.763
O7–H18 0.927 0.965 2.346

CCC(=N)OCCC(=O)O

Energy above the relaxed shape: 0.493 eV

C1: at (-0.684, -0.686, -2.983); force (-0.752, -3.719, -0.120)
C2: at (-1.187, -1.181, -1.592); force (1.611, 3.880, -0.715)
C3: at (-0.235, -0.606, -0.543); force (-1.287, 0.414, 1.061)
N4: at (0.427, -1.267, 0.345); force (-0.162, 1.013, -1.199)
O5: at (-0.307, 0.762, -0.491); force (0.015, -2.242, -0.892)
C6: at (0.545, 1.360, 0.447); force (-0.702, 1.893, 0.586)
C7: at (-0.017, 1.269, 1.889); force (0.368, 1.679, -0.242)
C8: at (1.050, 0.846, 2.846); force (0.147, -0.374, 0.536)
O9: at (1.360, 1.470, 3.814); force (0.081, 0.873, 0.744)
O10: at (1.647, -0.316, 2.608); force (0.313, -0.243, -0.159)
H11: at (0.312, -1.089, -3.165); force (0.036, 0.140, -0.060)
H12: at (-0.685, 0.329, -3.092); force (0.030, 2.602, 0.060)
H13: at (-1.350, -1.105, -3.768); force (0.418, 0.220, 0.415)
H14: at (-1.173, -2.195, -1.510); force (-0.071, -2.811, 0.055)
H15: at (-2.181, -0.787, -1.455); force (-0.260, 0.049, 0.395)
H16: at (0.341, -2.241, 0.131); force (0.000, -0.635, 0.084)
H17: at (0.499, 2.417, 0.113); force (0.473, -0.556, 0.416)
H18: at (1.556, 0.984, 0.385); force (0.164, -0.159, -0.158)
H19: at (-0.430, 2.256, 2.238); force (0.527, -1.034, -0.415)
H20: at (-0.806, 0.560, 1.938); force (-0.695, -0.709, -0.123)
H21: at (1.321, -0.693, 1.772); force (-0.255, -0.284, -0.271)

Bond to hydrogen, length, relaxed length, force on H away from its neighbour:
C1–H11 1.090 1.088 -0.009
C1–H12 1.021 1.087 2.581
C1–H13 1.111 1.088 -0.627
C2–H14 1.017 1.089 2.805
C2–H15 1.078 1.091 0.308
N4–H16 1.001 1.012 0.600
C6–H17 1.109 1.085 -0.675
C6–H18 1.080 1.089 0.218
C7–H19 1.125 1.086 -1.229
C7–H20 1.062 1.091 0.984
O10–H21 0.973 0.986 0.428

C[S@](=O)C/C(O)=C/Oc1ccccc1

Energy above the relaxed shape: 11.573 eV

C1: at (-2.050, -2.821, -0.274); force (1.309, 2.214, 1.626)
S2: at (-2.873, -1.465, 0.687); force (-1.354, -0.398, -1.357)
O3: at (-2.766, -0.175, -0.087); force (0.716, -1.103, 1.058)
C4: at (-1.694, -1.498, 2.276); force (-7.779, -3.441, 2.627)
C5: at (-0.486, -1.414, 1.846); force (1.383, 18.517, -1.165)
O6: at (0.388, -2.136, 1.560); force (-0.179, -12.405, 1.586)
C7: at (-0.176, 0.230, 1.587); force (7.606, -12.407, 2.518)
O8: at (1.184, 0.450, 1.172); force (-3.307, -0.463, 0.441)
C9: at (1.178, 1.075, -0.006); force (11.619, 2.941, 2.651)
C10: at (0.363, 1.493, -0.847); force (-8.973, -1.579, -7.442)
C11: at (0.482, 1.987, -2.298); force (19.048, 0.711, 15.252)
C12: at (1.769, 2.756, -2.322); force (-6.425, -2.999, -3.942)
C13: at (2.723, 2.336, -1.464); force (5.350, 3.983, -2.231)
C14: at (2.676, 1.810, -0.312); force (-5.336, -5.900, 5.223)
H15: at (-1.017, -2.476, -0.558); force (-1.003, -0.673, 0.372)
H16: at (-2.140, -3.630, 0.426); force (0.482, -0.672, 0.059)
H17: at (-2.662, -2.960, -1.100); force (-0.977, -0.304, -1.602)
H18: at (-1.802, -2.534, 2.748); force (-0.993, 1.130, -0.385)
H19: at (-2.283, -0.694, 2.794); force (1.461, -0.778, -0.187)
H20: at (1.129, -1.889, 1.238); force (7.527, 3.509, -3.410)
H21: at (-0.889, 0.799, 1.473); force (-6.675, 6.310, -1.154)
H22: at (-0.608, 0.920, -0.764); force (0.280, 0.982, 0.194)
H23: at (-0.195, 2.103, -2.780); force (-14.443, 2.321, -10.390)
H24: at (1.935, 3.281, -3.253); force (0.637, 0.266, 0.234)
H25: at (3.746, 2.731, -1.620); force (-0.473, 0.075, -0.569)
H26: at (3.460, 1.552, 0.367); force (0.497, 0.161, -0.007)

Bond to hydrogen, length, relaxed length, force on H away from its neighbour:
C1–H15 1.126 1.086 -1.221
C1–H16 1.074 1.088 0.504
C1–H17 1.037 1.088 1.893
C4–H18 1.144 1.090 -1.089
C4–H19 1.123 1.087 -1.409
O6–H20 0.845 0.965 8.927
C7–H21 0.919 1.078 9.226
C10–H22 1.131 1.083 -0.724
C11–H23 0.839 1.081 17.942
C12–H24 1.082 1.081 0.025
C13–H25 1.108 1.081 -0.330
C14–H26 1.069 1.080 0.321